# Computed acidities (gas phase, 298.15 K, ±2 kJ/mol)

## ON=Cc1ccc(F)cc1

ion formed,atom,deprotonation enthalpy (kJ/mol)
[O-]N=Cc1ccc(F)cc1,O,1472

## C=CC(O)C(=O)OCC=O

ion formed,atom,deprotonation enthalpy (kJ/mol)
C=C[C-](O)C(=O)OCC=O,C,1458
C=CC(O)C(=O)O[CH-]C=O,C,1469
C=CC([O-])C(=O)OCC=O,O,1507